Torsional profiles of C=Cc1cnc[nH]1, calculated (gas phase, the rest relaxed at each angle, atoms numbered as in the SMILES, hydrogens last, ±0.4 kJ/mol)

C1-C2-C3-C4 angle (degrees)	relative energy (kJ/mol)
-150	4
-120	14
-90	20
-60	13
-30	7
0	6
30	7
60	13
90	20
120	14
150	4
180	0